# Calculated heats of reaction (gas phase, 298.15 K, from a machine-learned potential, ±0.4 kcal/mol)

reaction,type,heat of reaction (kcal/mol),Gibbs energy of reaction (kcal/mol)
NN=CS + [H][H] (hydrogen) = NNCS,hydrogenation of the C=N bond,-14.9,-6.4
NN=C[N+](=O)[O-] + 3 [H][H] (hydrogen) = NC=NN + 2 O (water),reduction of the nitro group with hydrogen,-113.6,-110.0
NN=Cc1ccccc1 + C (methane) = C=NN + Cc1ccccc1 (toluene),exchange of groups with methane,9.3,6.8